## Reaction thermochemistry, computed (gas phase, 298.15 K, ±3 kJ/mol)

reaction: heat of reaction (kJ/mol) | Gibbs energy of reaction (kJ/mol)
- CCc1ccnc(S)c1 + methane, C → ethane, CC + Cc1ccnc(S)c1: 11 | 5
- CCc1ccnc(S)c1 + chlorine, ClCl → CC(Cl)c1ccnc(S)c1 + hydrogen chloride, Cl: -122 | -118
- CCc1ccnc(S)c1 + nitric acid, O[N+](=O)[O-] → CCc1ccnc(S)c1[N+](=O)[O-] + water, O: -103 | -94
- CCc1ccnc(S)c1 + chlorine, ClCl → CCc1cc(S)nc(Cl)c1 + hydrogen chloride, Cl: -128 | -126
- CCc1ccnc(S)c1 + chlorine, ClCl → CCc1cc(S)ncc1Cl + hydrogen chloride, Cl: -120 | -117
- CCc1ccnc(S)c1 + nitric acid, O[N+](=O)[O-] → CCc1cc(S)nc([N+](=O)[O-])c1 + water, O: -120 | -114
- CCc1ccnc(S)c1 + chlorine, ClCl → Sc1cc(CCCl)ccn1 + hydrogen chloride, Cl: -117 | -116
- COc1cc(O)ccn1 + chlorine, ClCl → Oc1ccnc(OCCl)c1 + hydrogen chloride, Cl: -123 | -121
- COc1cc(O)ccn1 + chlorine, ClCl → COc1cc(O)c(Cl)cn1 + hydrogen chloride, Cl: -122 | -119
- COc1cc(O)ccn1 + nitric acid, O[N+](=O)[O-] → COc1cc(O)c([N+](=O)[O-])cn1 + water, O: -137 | -129
- COc1cc(O)ccn1 + chlorine, ClCl → COc1nccc(O)c1Cl + hydrogen chloride, Cl: -120 | -117
- COc1cc(O)ccn1 + nitric acid, O[N+](=O)[O-] → COc1cc(O)cc([N+](=O)[O-])n1 + water, O: -121 | -116
- COc1cc(S)ccn1 + chlorine, ClCl → COc1nccc(S)c1Cl + hydrogen chloride, Cl: -115 | -112
- COc1cc(S)ccn1 + nitric acid, O[N+](=O)[O-] → COc1cc(S)c([N+](=O)[O-])cn1 + water, O: -111 | -104
- COc1cc(S)ccn1 + nitric acid, O[N+](=O)[O-] → COc1cc(S)cc([N+](=O)[O-])n1 + water, O: -121 | -115
- COc1cc(S)ccn1 + chlorine, ClCl → COc1cc(S)cc(Cl)n1 + hydrogen chloride, Cl: -128 | -126
- COc1cc(S)ccn1 + chlorine, ClCl → Sc1ccnc(OCCl)c1 + hydrogen chloride, Cl: -123 | -120
- COc1ccnc(F)c1 + nitric acid, O[N+](=O)[O-] → COc1cc(F)ncc1[N+](=O)[O-] + water, O: -93 | -88
- COc1ccnc(F)c1 + chlorine, ClCl → COc1cc(F)ncc1Cl + hydrogen chloride, Cl: -109 | -107
- COc1ccnc(F)c1 + nitric acid, O[N+](=O)[O-] → COc1cc(F)nc([N+](=O)[O-])c1 + water, O: -114 | -108
- COc1ccnc(F)c1 + chlorine, ClCl → Fc1cc(OCCl)ccn1 + hydrogen chloride, Cl: -121 | -118
- COc1ccnc(F)c1 + chlorine, ClCl → COc1ccnc(F)c1Cl + hydrogen chloride, Cl: -101 | -99
- COc1ccnc(S)c1 + nitric acid, O[N+](=O)[O-] → COc1ccnc(S)c1[N+](=O)[O-] + water, O: -87 | -82
- COc1ccnc(S)c1 + chlorine, ClCl → COc1cc(S)nc(Cl)c1 + hydrogen chloride, Cl: -127 | -125
- COc1ccnc(S)c1 + nitric acid, O[N+](=O)[O-] → COc1cc(S)ncc1[N+](=O)[O-] + water, O: -97 | -92
- COc1ccnc(S)c1 + chlorine, ClCl → Sc1cc(OCCl)ccn1 + hydrogen chloride, Cl: -122 | -119
- COc1ccnc(S)c1 + chlorine, ClCl → COc1cc(S)ncc1Cl + hydrogen chloride, Cl: -111 | -109
- COc1ccncc1 + nitric acid, O[N+](=O)[O-] → COc1ccncc1[N+](=O)[O-] + water, O: -97 | -92
- COc1ccncc1 + nitric acid, O[N+](=O)[O-] → COc1ccnc([N+](=O)[O-])c1 + water, O: -123 | -117
- COc1ccncc1 + chlorine, ClCl → COc1ccnc(Cl)c1 + hydrogen chloride, Cl: -130 | -128
- COc1ccncc1 + chlorine, ClCl → COc1ccncc1Cl + hydrogen chloride, Cl: -113 | -111
- COc1ccncc1 + chlorine, ClCl → ClCOc1ccncc1 + hydrogen chloride, Cl: -123 | -120
- CSc1cc(C)ccn1 + chlorine, ClCl → Cc1ccnc(SCCl)c1 + hydrogen chloride, Cl: -110 | -106
- CSc1cc(C)ccn1 + nitric acid, O[N+](=O)[O-] → CSc1cc(C)cc([N+](=O)[O-])n1 + water, O: -124 | -119
- CSc1cc(C)ccn1 + chlorine, ClCl → CSc1cc(C)cc(Cl)n1 + hydrogen chloride, Cl: -130 | -128
- CSc1cc(C)ccn1 + nitric acid, O[N+](=O)[O-] → CSc1nccc(C)c1[N+](=O)[O-] + water, O: -103 | -93
- CSc1cc(C)ccn1 + hydrogen peroxide, OO → Cc1ccnc(S(C)=O)c1 + water, O: -206 | -199
- CSc1cc(C)ccn1 + chlorine, ClCl → CSc1nccc(C)c1Cl + hydrogen chloride, Cl: -123 | -117
- CSc1cc(C)ccn1 + chlorine, ClCl → CSc1cc(CCl)ccn1 + hydrogen chloride, Cl: -108 | -104
- CSc1cc(N)ccn1 + chlorine, ClCl → CSc1nccc(N)c1Cl + hydrogen chloride, Cl: -125 | -121
- CSc1cc(N)ccn1 + chlorine, ClCl → Nc1ccnc(SCCl)c1 + hydrogen chloride, Cl: -111 | -107
- CSc1cc(N)ccn1 + nitric acid, O[N+](=O)[O-] → CSc1nccc(N)c1[N+](=O)[O-] + water, O: -119 | -110
- CSc1cc(N)ccn1 + nitric acid, O[N+](=O)[O-] → CSc1cc(N)c([N+](=O)[O-])cn1 + water, O: -132 | -127
- CSc1cc(N)ccn1 + chlorine, ClCl → CSc1cc(N)cc(Cl)n1 + hydrogen chloride, Cl: -131 | -129
- CSc1cc(N)ccn1 + hydrogen peroxide, OO → CS(=O)c1cc(N)ccn1 + water, O: -210 | -203
- CSc1ccnc(C)c1 + chlorine, ClCl → CSc1cc(C)nc(Cl)c1 + hydrogen chloride, Cl: -132 | -128
- CSc1ccnc(C)c1 + chlorine, ClCl → CSc1ccnc(C)c1Cl + hydrogen chloride, Cl: -110 | -105
- CSc1ccnc(C)c1 + chlorine, ClCl → CSc1ccnc(CCl)c1 + hydrogen chloride, Cl: -113 | -109
- CSc1ccnc(C)c1 + nitric acid, O[N+](=O)[O-] → CSc1ccnc(C)c1[N+](=O)[O-] + water, O: -95 | -89
- CSc1ccncc1 + nitric acid, O[N+](=O)[O-] → CSc1ccnc([N+](=O)[O-])c1 + water, O: -122 | -116
- CSc1ccncc1 + hydrogen peroxide, OO → CS(=O)c1ccncc1 + water, O: -203 | -198
- CSc1ccncc1 + nitric acid, O[N+](=O)[O-] → CSc1ccncc1[N+](=O)[O-] + water, O: -92 | -86
- CSc1ccncc1 + chlorine, ClCl → CSc1ccncc1Cl + hydrogen chloride, Cl: -108 | -106
- CSc1ccncc1 + chlorine, ClCl → ClCSc1ccncc1 + hydrogen chloride, Cl: -102 | -100
- CSc1ccncc1 + chlorine, ClCl → CSc1ccnc(Cl)c1 + hydrogen chloride, Cl: -130 | -128
- Cc1cc(CO)ccn1 + nitric acid, O[N+](=O)[O-] → Cc1cc(CO)c([N+](=O)[O-])cn1 + water, O: -119 | -110
- Cc1cc(CO)ccn1 + chlorine, ClCl → Cc1cc(CO)cc(Cl)n1 + hydrogen chloride, Cl: -130 | -127
- Cc1cc(CO)ccn1 + chlorine, ClCl → Cc1nccc(CO)c1Cl + hydrogen chloride, Cl: -124 | -119
- Cc1cc(CO)ccn1 + chlorine, ClCl → OCc1ccnc(CCl)c1 + hydrogen chloride, Cl: -110 | -106
- Cc1cc(CO)ccn1 + nitric acid, O[N+](=O)[O-] → Cc1nccc(CO)c1[N+](=O)[O-] + water, O: -114 | -102